Geometry, calculated (isolated molecules, Å, at the energy minimum):

31
C12H16N2O
H 1.115 -1.525 2.666
C 4.415 -1.095 2.888
N 3.123 -1.099 2.217
H 2.373 -2.654 -0.554
H -4.187 2.478 -3.782
O -3.743 2.773 -1.777
C -1.624 -0.216 -2.071
C -1.858 2.099 -0.579
H 4.669 -2.082 3.290
H -5.356 3.388 -2.800
H 4.381 -0.370 3.699
H 5.184 -0.796 2.181
H -1.538 -1.121 -2.659
H 2.287 -2.547 3.527
C -2.779 1.836 -1.599
H -3.357 0.443 -3.142
H -0.136 1.438 0.474
H -1.967 3.012 -0.010
H 2.069 -0.842 3.990
C 1.312 -0.883 0.135
C 0.365 -0.943 -0.819
C -0.838 1.210 -0.316
C 2.328 -1.914 0.239
C -2.662 0.672 -2.350
C 2.088 -1.535 3.151
H 0.371 -1.800 -1.486
H -5.244 1.622 -2.631
N 3.217 -2.052 1.156
C -0.698 0.027 -1.060
H 1.371 -0.064 0.838
C -4.681 2.539 -2.811
SMILES: COc1ccc(/C=C/C=N\N(C)C)cc1